**Computed proton affinities of CC(=O)CC(NC(F)F)C(=O)O (isolated molecules, 298.15 K, from a machine-learned potential, ±0.5 kcal/mol)**

ion formed: atom, proton affinity (kcal/mol)
CC(=O)CC([NH2+]C(F)F)C(=O)O: N, 210.9
CC(=O)CC(NC(F)F)C(O)=[OH+]: O, 206.9
CC(=[OH+])CC(NC(F)F)C(=O)O: O, 205.4